Conformers (calculated, gas phase, atoms numbered as in the SMILES, hydrogens last, machine-learned potential, ±0.1 kcal/mol)

N#CCCS(=O)(=O)O:

conformer: shape | ΔE (kcal/mol)
- 1: C2-C3-C4-S5 -59°; C3-C4-S5-O6 -35°; C4-S5-O8-H13 -80° | 0.00
- 2: C2-C3-C4-S5 -179°; C3-C4-S5-O6 -177°; C4-S5-O8-H13 -105° | 1.22
- 3: C2-C3-C4-S5 -180°; C3-C4-S5-O6 64°; C4-S5-O8-H13 106° | 1.38
- 4: C2-C3-C4-S5 -82°; C3-C4-S5-O6 -53°; C4-S5-O8-H13 93° | 2.05
- 5: C2-C3-C4-S5 -78°; C3-C4-S5-O6 74°; C4-S5-O8-H13 -109° | 3.27

CC(C)C[Si](C)(C)[C@@H]1[C@H](O)C[C@@H]([Si](C)(C)C)O[C@H]1C(F)(F)F:

- 1: C1-C2-C4-Si5 -178°; C2-C4-Si5-C6 -86°; C4-Si5-C8-C9 -149°; C8-C9-O10-H40 -178°; C11-C12-Si13-C14 60°; Si5 on C8 equatorial; O10 on C9 axial; Si13 on C12 equatorial; C19 on C18 equatorial | 0.00
- 2: C1-C2-C4-Si5 -64°; C2-C4-Si5-C6 -34°; C4-Si5-C8-C9 -150°; C8-C9-O10-H40 -180°; C11-C12-Si13-C14 177°; Si5 on C8 equatorial; O10 on C9 axial; Si13 on C12 equatorial; C19 on C18 equatorial | 0.07
- 3: C1-C2-C4-Si5 -64°; C2-C4-Si5-C6 -35°; C4-Si5-C8-C9 86°; C8-C9-O10-H40 -178°; C11-C12-Si13-C14 -180°; Si5 on C8 equatorial; O10 on C9 axial; Si13 on C12 equatorial; C19 on C18 equatorial | 0.24
- 4: C1-C2-C4-Si5 -173°; C2-C4-Si5-C6 36°; C4-Si5-C8-C9 -149°; C8-C9-O10-H40 -178°; C11-C12-Si13-C14 179°; Si5 on C8 equatorial; O10 on C9 axial; Si13 on C12 equatorial; C19 on C18 equatorial | 0.40
- 5: C1-C2-C4-Si5 -66°; C2-C4-Si5-C6 76°; C4-Si5-C8-C9 -37°; C8-C9-O10-H40 -179°; C11-C12-Si13-C14 -60°; Si5 on C8 equatorial; O10 on C9 axial; Si13 on C12 equatorial; C19 on C18 equatorial | 0.89

O=C(N[C@@H]1CCCCCN1)N[C@]12CCS[C@H]1Nc1[nH]ccc12:

- 1: O1-C2-N3-C4 -156°; C2-N3-C4-C5 61°; O1-C2-N11-C12 -4°; C2-N11-C12-C13 64°; hydrogen bond N11-H···N10 2.03 Å | 0.00
- 2: O1-C2-N3-C4 -150°; C2-N3-C4-C5 -180°; O1-C2-N11-C12 32°; C2-N11-C12-C13 -71° | 1.97
- 3: O1-C2-N3-C4 13°; C2-N3-C4-C5 -172°; O1-C2-N11-C12 -10°; C2-N11-C12-C13 60° | 2.45
- 4: O1-C2-N3-C4 -8°; C2-N3-C4-C5 -73°; O1-C2-N11-C12 -11°; C2-N11-C12-C13 64° | 2.56
- 5: O1-C2-N3-C4 172°; C2-N3-C4-C5 -75°; O1-C2-N11-C12 -9°; C2-N11-C12-C13 62° | 3.97

Cc1ccc(/C=C\OCCCO)cc1:

- 1: C4-C5-C6-C7 16°; C6-C7-O8-C9 175°; C7-O8-C9-C10 -179°; O8-C9-C10-C11 62°; C9-C10-C11-O12 -74° | 0.00
- 2: C4-C5-C6-C7 14°; C6-C7-O8-C9 163°; C7-O8-C9-C10 -78°; O8-C9-C10-C11 -59°; C9-C10-C11-O12 76° | 0.47
- 3: C4-C5-C6-C7 21°; C6-C7-O8-C9 147°; C7-O8-C9-C10 -70°; O8-C9-C10-C11 -44°; C9-C10-C11-O12 -51° | 0.75
- 4: C4-C5-C6-C7 -179°; C6-C7-O8-C9 180°; C7-O8-C9-C10 -178°; O8-C9-C10-C11 64°; C9-C10-C11-O12 178° | 1.96